Conformers (calculated, gas phase, atoms numbered as in the SMILES, hydrogens last, from a machine-learned potential, ±0.4 kJ/mol)

C/N=C(/CCN)[Si](C)(C)C:

conformer	shape	relative energy (kJ/mol)
1	N2-C3-C4-C5 -2°; C3-C4-C5-N6 -68°; C4-C5-N6-H18 -171°; N2-C3-Si7-C8 177°	0.00
2	N2-C3-C4-C5 0°; C3-C4-C5-N6 -67°; C4-C5-N6-H18 60°; N2-C3-Si7-C8 -63°	2.95
3	N2-C3-C4-C5 -97°; C3-C4-C5-N6 67°; C4-C5-N6-H18 65°; N2-C3-Si7-C8 -174°	3.97
4	N2-C3-C4-C5 0°; C3-C4-C5-N6 -177°; C4-C5-N6-H18 -67°; N2-C3-Si7-C8 -180°	6.85

C/N=C(\CCN)[Si](C)(C)C:

conformer	shape	relative energy (kJ/mol)
1	N2-C3-C4-C5 -106°; C3-C4-C5-N6 63°; C4-C5-N6-H18 178°; N2-C3-Si7-C8 -159°	0.00
2	N2-C3-C4-C5 -83°; C3-C4-C5-N6 -176°; C4-C5-N6-H18 178°; N2-C3-Si7-C8 132°	3.02
3	N2-C3-C4-C5 -89°; C3-C4-C5-N6 -67°; C4-C5-N6-H18 -72°; N2-C3-Si7-C8 -46°	4.64
4	N2-C3-C4-C5 -97°; C3-C4-C5-N6 -178°; C4-C5-N6-H18 -178°; N2-C3-Si7-C8 -50°	4.68

Nc1ccnc(OC=O)n1:

conformer	shape	relative energy (kJ/mol)
1	H11-N1-C2-C3 -170°; N5-C6-O7-C8 -23°; C6-O7-C8-O9 171°	0.00
2	H11-N1-C2-C3 167°; N5-C6-O7-C8 -95°; C6-O7-C8-O9 0°	2.92

CS(=O)(=O)[C@@H]1CC[C@H](O)CC1:

conformer	shape	relative energy (kJ/mol)
1	C1-S2-C5-C6 62°; C7-C8-O9-H21 176°; S2 on C5 equatorial; O9 on C8 axial	0.00
2	C1-S2-C5-C6 -178°; C7-C8-O9-H21 57°; S2 on C5 equatorial; O9 on C8 axial	2.17
3	C1-S2-C5-C6 -170°; C7-C8-O9-H21 -61°; S2 on C5 axial; O9 on C8 equatorial	6.56
4	C1-S2-C5-C6 -65°; C7-C8-O9-H21 54°; S2 on C5 axial; O9 on C8 equatorial	9.71
5	C1-S2-C5-C6 55°; C7-C8-O9-H21 -63°; S2 on C5 axial; O9 on C8 equatorial	19.10